## Calculated electron affinities of radicals (isolated molecules, 298.15 K, ±0.6 kcal/mol)

radical: anion; electron affinity (kcal/mol)
[O]N=Cc1ccc(Cc2ccnc(NO)c2)cc1: [O-]N=Cc1ccc(Cc2ccnc(NO)c2)cc1; 46.8
O[N]c1cc(Cc2ccc(C=NO)cc2)ccn1: ON=Cc1ccc(Cc2ccnc([N-]O)c2)cc1; 44.4
[O]Nc1cc(Cc2ccc(C=NO)cc2)ccn1: [O-]Nc1cc(Cc2ccc(C=NO)cc2)ccn1; 33.7
[C]#CCNC(=O)c1cccc(C(N)=O)c1: [C-]#CCNC(=O)c1cccc(C(N)=O)c1; 81.6
C#CC[N]C(=O)c1cccc(C(N)=O)c1: C#CC[N-]C(=O)c1cccc(C(N)=O)c1; 79.7
C#CCNC(=O)c1cccc(C([NH])=O)c1: C#CCNC(=O)c1cccc(C([NH-])=O)c1; 73.2
N#C[C]1SSCC1F: N#C[C-]1SSCC1F; 55.7